Computed vibrations of O=C1OCC[C@H]1c1cccs1, C8H8O2S (gas phase, harmonic):

Frequencies (harmonic, cm-1): 20, 74, 140, 178, 226, 254, 350, 477, 496, 555, 577, 657, 676, 686, 711, 762, 787, 852, 868, 885, 908, 926, 954, 1021, 1059, 1077, 1088, 1102, 1165, 1194, 1214, 1243, 1270, 1295, 1323, 1354, 1388, 1406, 1482, 1497, 1529, 1575, 1846, 3068, 3072, 3094, 3132, 3149, 3216, 3229, 3257
Zero-point energy: 385 kJ/mol
Entropy at 298.15 K (vibrations below 60 cm^-1 counted as 60): 400.6 J/(mol K)
Rotational constants (GHz): 1.895, 0.749, 0.616